# Calculated tautomers (gas phase, 298.15 K, from a machine-learned potential, ±0.3 kcal/mol)

tautomer A	tautomer B	ΔH (A to B) (kcal/mol)	ΔG (A to B) (kcal/mol)
N=C1CSCC1=S	Nc1cscc1S	-16.8	-16.9
NC1=CSCC1=S	Nc1cscc1S	-7.0	-7.2
N=C1CSC=C1S	Nc1cscc1S	-9.7	-9.6